## Computed conformers (gas phase, atoms numbered as in the SMILES, hydrogens last, ±0.4 kJ/mol)

### CC(=O)C1CCN(C(F)(F)F)CC1

conformer	shape	relative energy (kJ/mol)
1	C1-C2-C4-C5 -59°; C6-N7-C8-F9 64°; C2 on C4 equatorial; C8 on N7 equatorial	0.00
2	C1-C2-C4-C5 52°; C6-N7-C8-F9 -176°; C2 on C4 axial; C8 on N7 equatorial	1.88
3	C1-C2-C4-C5 -81°; C6-N7-C8-F9 56°; C2 on C4 equatorial; C8 on N7 equatorial	3.38
4	C1-C2-C4-C5 -178°; C6-N7-C8-F9 172°; C2 on C4 equatorial; C8 on N7 axial	7.95
5	C1-C2-C4-C5 -80°; C6-N7-C8-F9 -173°; C2 on C4 equatorial; C8 on N7 axial	9.66

### N#Cc1cnc2cc([C@H](/C=N\O)CC3CSCSC3)ccc2n1

conformer	shape	relative energy (kJ/mol)
1	C7-C8-C9-C10 -152°; C8-C9-C10-N11 68°; C10-N11-O12-H28 180°; C8-C9-C13-C14 58°; C9-C13-C14-C15 -96°; C13 on C14 equatorial	0.00
2	C7-C8-C9-C10 -122°; C8-C9-C10-N11 78°; C10-N11-O12-H28 179°; C8-C9-C13-C14 -62°; C9-C13-C14-C15 -72°	6.11
3	C7-C8-C9-C10 -112°; C8-C9-C10-N11 155°; C10-N11-O12-H28 -177°; C8-C9-C13-C14 -78°; C9-C13-C14-C15 70°	8.54
4	C7-C8-C9-C10 -103°; C8-C9-C10-N11 109°; C10-N11-O12-H28 -180°; C8-C9-C13-C14 -155°; C9-C13-C14-C15 -58°	9.71
5	C7-C8-C9-C10 -110°; C8-C9-C10-N11 82°; C10-N11-O12-H28 179°; C8-C9-C13-C14 -73°; C9-C13-C14-C15 -170°	10.47

### CS[C@]1(P(C)C)CC[C@H](NC(C)=O)C[C@@H]1[N+](=O)[O-]

conformer	shape	relative energy (kJ/mol)
1	C1-S2-C3-P4 -56°; S2-C3-P4-C5 -180°; C8-C9-N10-C11 157°; C9-N10-C11-C12 177°; C14-C15-N16-O17 160°; S2 on C3 axial; P4 on C3 equatorial; N10 on C9 equatorial; N16 on C15 equatorial	0.00
2	C1-S2-C3-P4 72°; S2-C3-P4-C5 165°; C8-C9-N10-C11 155°; C9-N10-C11-C12 175°; C14-C15-N16-O17 -62°; S2 on C3 axial; P4 on C3 equatorial; N10 on C9 equatorial; N16 on C15 equatorial	0.49
3	C1-S2-C3-P4 90°; S2-C3-P4-C5 -54°; C8-C9-N10-C11 78°; C9-N10-C11-C12 -177°; C14-C15-N16-O17 113°; S2 on C3 axial; P4 on C3 equatorial; N10 on C9 equatorial; N16 on C15 equatorial	6.77
4	C1-S2-C3-P4 -86°; S2-C3-P4-C5 -60°; C8-C9-N10-C11 92°; C9-N10-C11-C12 -179°; C14-C15-N16-O17 103°; S2 on C3 equatorial; P4 on C3 axial; N10 on C9 axial; N16 on C15 axial; hydrogen bond N10-H···O18 2.01 Å	10.51
5	C1-S2-C3-P4 73°; S2-C3-P4-C5 166°; C8-C9-N10-C11 112°; C9-N10-C11-C12 4°; C14-C15-N16-O17 -64°; S2 on C3 axial; P4 on C3 equatorial; N10 on C9 equatorial; N16 on C15 equatorial	15.20